**Computed conformers (gas phase, atoms numbered as in the SMILES, hydrogens last, from a machine-learned potential, ±0.4 kJ/mol)**

**O=C(O[C@@H]1CCC[C@H](/C=C/c2cnn[nH]2)CCC1)c1nncs1**

{"conformer": "1", "shape": "O1-C2-O3-C4 -2°; C2-O3-C4-C5 -82°; C7-C8-C9-C10 116°; C9-C10-C11-C12 177°; O1-C2-C19-N20 176°", "delta_e_kj_per_mol": 0.0}
{"conformer": "2", "shape": "O1-C2-O3-C4 -1°; C2-O3-C4-C5 -85°; C7-C8-C9-C10 -138°; C9-C10-C11-C12 -172°; O1-C2-C19-N20 178°", "delta_e_kj_per_mol": 4.0}
{"conformer": "3", "shape": "O1-C2-O3-C4 -1°; C2-O3-C4-C5 -82°; C7-C8-C9-C10 -6°; C9-C10-C11-C12 -175°; O1-C2-C19-N20 -1°", "delta_e_kj_per_mol": 6.5}
{"conformer": "4", "shape": "O1-C2-O3-C4 -1°; C2-O3-C4-C5 -80°; C7-C8-C9-C10 -5°; C9-C10-C11-C12 -1°; O1-C2-C19-N20 179°", "delta_e_kj_per_mol": 6.8}
{"conformer": "5", "shape": "O1-C2-O3-C4 2°; C2-O3-C4-C5 -159°; C7-C8-C9-C10 116°; C9-C10-C11-C12 175°; O1-C2-C19-N20 3°", "delta_e_kj_per_mol": 8.0}

**NC(=O)[C@H]1CCC[C@H]2c3nncnc3[C@H]21**

{"conformer": "1", "shape": "H16-N1-C2-O3 -171°; N1-C2-C4-C5 -89°; hydrogen bond N1-H···N13 2.13 Å", "delta_e_kj_per_mol": 0.0}
{"conformer": "2", "shape": "H16-N1-C2-O3 -5°; N1-C2-C4-C5 -111°; hydrogen bond N1-H···N13 2.04 Å", "delta_e_kj_per_mol": 7.4}
{"conformer": "3", "shape": "H16-N1-C2-O3 -170°; N1-C2-C4-C5 176°; hydrogen bond N1-H···N13 2.30 Å", "delta_e_kj_per_mol": 10.2}